**Reaction thermochemistry, computed (isolated molecules, 298.15 K, from a machine-learned potential, ±2 kJ/mol)**

reaction: type, reaction enthalpy (kJ/mol), ΔG (kJ/mol)
- COCC1CC1CN + C (methane) → CC1CC1CN + COC (dimethyl ether): exchange of groups with methane, 25, 20
- COCC1CC1CN + ClCl (chlorine) → COCC1C(Cl)C1CN + Cl (hydrogen chloride): chlorination of a saturated carbon, -117, -114
- COCC1CC1CN + C (methane) → CN (methylamine) + COCC1CC1C: exchange of groups with methane, 23, 15
- COCC1CC1CN + [H][H] (hydrogen) → COCCC(C)CN: opening of the three-membered ring with hydrogen, -146, -109
- CC(=O)NC1C=N1 + ClCl (chlorine) → CC(=O)NC1(Cl)C=N1 + Cl (hydrogen chloride): chlorination of a saturated carbon, -123, -121
- CC(=O)NC1C=N1 + O (water) → CC(=O)O (acetic acid) + NC1C=N1: hydrolysis of the C(=O)-N bond, 17, 12
- CC(=O)NC1C=N1 + [H][H] (hydrogen) → CC(=O)NC1CN1: hydrogenation of the C=N bond, -138, -102
- CC(=O)NC1C=N1 + C (methane) → CC (ethane) + O=CNC1C=N1: exchange of groups with methane, 38, 37
- C=CCC(=O)CC=O + ClCl (chlorine) → C=CC(Cl)C(=O)CC=O + Cl (hydrogen chloride): chlorination of a saturated carbon, -116, -112
- C=CCC(=O)CC=O + O (water) → O=CCC(=O)CCCO: addition of water to the C=C bond, -50, 2
- C=CCC(=O)CC=O + [H][H] (hydrogen) → C=CCC(O)CC=O: hydrogenation of the C=O bond, -78, -38
- C=CCC(=O)CC=O + NO (hydroxylamine) → C=CCC(CC=O)=NO + O (water): oxime formation, -52, -45
- CC1CC([N+](=O)[O-])CO1 + ClCl (chlorine) → CC1CC([N+](=O)[O-])C(Cl)O1 + Cl (hydrogen chloride): chlorination of a saturated carbon, -137, -133
- CC1CC([N+](=O)[O-])CO1 + ClCl (chlorine) → CC1(Cl)CC([N+](=O)[O-])CO1 + Cl (hydrogen chloride): chlorination of a saturated carbon, -145, -141
- CC1CC([N+](=O)[O-])CO1 + 3 [H][H] (hydrogen) → CC1CC(N)CO1 + 2 O (water): reduction of the nitro group with hydrogen, -431, -417
- C=CC(CO)S(C)=O + Br (hydrogen bromide) → CS(=O)C(CO)CCBr: addition of hydrogen bromide to the C=C bond, -62, -18
- C=CC(CO)S(C)=O + O (water) → CS(=O)C(CO)CCO: addition of water to the C=C bond, -33, 14
- C=CC(CO)S(C)=O + C (methane) → C=CCS(C)=O + CCO (ethanol): exchange of groups with methane, 29, 17
- C=CC(CO)S(C)=O + ClCl (chlorine) → C=CC(Cl)(CO)S(C)=O + Cl (hydrogen chloride): chlorination of a saturated carbon, -113, -109
- CCC(C)CC[N+](=O)[O-] + C (methane) → CC (ethane) + CC(C)CC[N+](=O)[O-]: exchange of groups with methane, 9, 5
- CCC(C)CC[N+](=O)[O-] + 3 [H][H] (hydrogen) → CCC(C)CCN + 2 O (water): reduction of the nitro group with hydrogen, -423, -409
- CCC(C)CC[N+](=O)[O-] + C (methane) → CCC(C)C + CC[N+](=O)[O-]: exchange of groups with methane, 13, 3
- CCC(C)CC[N+](=O)[O-] + ClCl (chlorine) → CCC(C)C(Cl)C[N+](=O)[O-] + Cl (hydrogen chloride): chlorination of a saturated carbon, -122, -118